Dissociation curves (computed, gas phase, molecules kept rigid in the shapes that they have in contact, zero with the same shapes far apart, machine-learned potential, ±0.4 kJ/mol)

C[P@@H]CO and c1cc[nH]c1 (pyrrole), O···H:

distance (Å)  interaction energy (kJ/mol)
1.61          -10.4
1.81          -26.0
2.01          -29.4
2.21          -27.6
2.41          -24.0
2.71          -18.4
3.01          -13.7
3.51          -8.5
4.01          -5.4
5.01          -2.4
6.01          -1.3
8.01          -0.5

Fc1ccccc1 (fluorobenzene) and C1=CCC=C1 (cyclopentadiene), C···C:

distance (Å)  interaction energy (kJ/mol)
3.08          -5.5
3.28          -13.2
3.48          -14.9
3.68          -14.0
3.88          -12.0
4.18          -8.9
4.48          -6.3
4.98          -3.4
5.48          -1.7
6.48          -0.5
7.48          -0.2
9.48          0.0

CCO (ethanol) and NO (hydroxylamine), H···N:

distance (Å)  interaction energy (kJ/mol)
1.64          -7.8
1.84          -31.2
2.04          -36.3
2.24          -33.7
2.44          -28.6
2.74          -20.7
3.04          -14.4
3.54          -7.8
4.04          -4.4
5.04          -1.6
6.04          -0.6
8.04          -0.2

CC (ethane) and c1ccncc1 (pyridine), C···C:

distance (Å)  interaction energy (kJ/mol)
3.25          -4.1
3.45          -7.9
3.65          -8.7
3.85          -8.2
4.05          -7.2
4.35          -5.5
4.65          -4.0
5.15          -2.3
5.65          -1.4
6.65          -0.5
7.65          -0.3
9.65          -0.1

CSCSSC and COC (dimethyl ether), S···O:

distance (Å)  interaction energy (kJ/mol)
2.77          -12.2
2.97          -18.4
3.17          -20.0
3.37          -19.2
3.57          -17.3
3.87          -14.0
4.17          -11.0
4.67          -7.2
5.17          -4.6
6.17          -2.0
7.17          -1.1
9.17          -0.4

CC(=O)O (acetic acid) and C[N+](=O)[O-] (nitromethane), H···O:

distance (Å)  interaction energy (kJ/mol)
1.51          -13.2
1.71          -33.7
1.91          -38.1
2.11          -35.8
2.31          -31.1
2.61          -23.7
2.91          -17.6
3.41          -10.7
3.91          -6.8
4.91          -3.0
5.91          -1.5
7.91          -0.5